# Reaction energies (calculated, gas phase, 298.15 K, ±3 kJ/mol)

reaction	type	heat of reaction (kJ/mol)
C=CC(C#CC)NC=CN + C=CC=C ⇌ C=CC(C#CC)NC1CC=CCC1N	Diels-Alder reaction with 1,3-butadiene	-150
CP(C)C1CC1C=CCc1ccccc1 + C ⇌ C=CC1CC1P(C)C + CCc1ccccc1	exchange of groups with methane	25
CC(F)c1ccc(C(F)(F)F)cc1 + C ⇌ CCF + Cc1ccc(C(F)(F)F)cc1	exchange of groups with methane	20
Cc1nc(Cl)co1 + ClCl ⇌ Cc1nc(Cl)c(Cl)o1 + Cl	chlorination of the aromatic ring	-104
CC(=O)c1cccnc1C1CCC1 + O[N+](=O)[O-] ⇌ CC(=O)c1ccc([N+](=O)[O-])nc1C1CCC1 + O	nitration of the aromatic ring with nitric acid	-120
C#CCCN=C(C)OC + [H][H] ⇌ C#CCCNC(C)OC	hydrogenation of the C=N bond	-52